# Conformers, calculated (gas phase, atoms numbered as in the SMILES, hydrogens last, machine-learned potential, ±0.1 kcal/mol)

## O=[N+]([O-])[C@]12CCCC[C@@H](Br)S[C@@H]1C[C@](O)(OC(F)(F)F)C2

conformer: shape | relative energy (kcal/mol)
- 1: O1-N2-C4-C5 -13°; C13-C14-O15-H34 -56°; C13-C14-O16-C17 170°; C14-O16-C17-F18 -79° | 0.00
- 2: O1-N2-C4-C5 -45°; C13-C14-O15-H34 -56°; C13-C14-O16-C17 168°; C14-O16-C17-F18 42° | 0.50
- 3: O1-N2-C4-C5 -51°; C13-C14-O15-H34 -57°; C13-C14-O16-C17 50°; C14-O16-C17-F18 30° | 1.33
- 4: O1-N2-C4-C5 -13°; C13-C14-O15-H34 -61°; C13-C14-O16-C17 -31°; C14-O16-C17-F18 -52° | 1.87
- 5: O1-N2-C4-C5 -53°; C13-C14-O15-H34 172°; C13-C14-O16-C17 -166°; C14-O16-C17-F18 -151° | 2.39

## O=C(C[SiH3])OC(=O)Cc1ccc(F)cc1

- 1: O1-C2-C3-Si4 -92°; O1-C2-O5-C6 12°; C2-O5-C6-O7 -143°; O5-C6-C8-C9 47°; C6-C8-C9-C10 63° | 0.00
- 2: O1-C2-C3-Si4 101°; O1-C2-O5-C6 130°; C2-O5-C6-O7 -11°; O5-C6-C8-C9 -76°; C6-C8-C9-C10 106° | 1.24
- 3: O1-C2-C3-Si4 13°; O1-C2-O5-C6 -19°; C2-O5-C6-O7 140°; O5-C6-C8-C9 -39°; C6-C8-C9-C10 114° | 2.06
- 4: O1-C2-C3-Si4 15°; O1-C2-O5-C6 -18°; C2-O5-C6-O7 138°; O5-C6-C8-C9 -40°; C6-C8-C9-C10 -67° | 2.07

## O=Cc1cc(C2CC2)n[nH]1

- 1: O1-C2-C3-C4 180°; C4-C5-C6-C7 146° | 0.00
- 2: O1-C2-C3-C4 0°; C4-C5-C6-C7 -144° | 2.72
- 3: O1-C2-C3-C4 0°; C4-C5-C6-C7 -35° | 3.02

## NC(=O)[C@@H]1CC[C@H](C(=O)O)CC1

- 1: H13-N1-C2-O3 1°; N1-C2-C4-C5 -138°; C6-C7-C8-O9 -138°; C7-C8-O10-H21 178°; C2 on C4 equatorial; C8 on C7 axial | 0.00
- 2: H13-N1-C2-O3 0°; N1-C2-C4-C5 114°; C6-C7-C8-O9 -127°; C7-C8-O10-H21 179°; C2 on C4 equatorial; C8 on C7 axial | 0.06
- 3: H13-N1-C2-O3 -170°; N1-C2-C4-C5 175°; C6-C7-C8-O9 -111°; C7-C8-O10-H21 -178°; C2 on C4 axial; C8 on C7 equatorial | 0.23
- 4: H13-N1-C2-O3 -168°; N1-C2-C4-C5 174°; C6-C7-C8-O9 -11°; C7-C8-O10-H21 178°; C2 on C4 axial; C8 on C7 equatorial | 0.79
- 5: H13-N1-C2-O3 5°; N1-C2-C4-C5 68°; C6-C7-C8-O9 119°; C7-C8-O10-H21 -180°; C2 on C4 axial; C8 on C7 equatorial | 4.27

## NC(=O)[C@@H]1CC[C@@H](C(=O)O)CC1

- 1: H13-N1-C2-O3 177°; N1-C2-C4-C5 -126°; C6-C7-C8-O9 101°; C7-C8-O10-H21 177°; C2 on C4 equatorial; C8 on C7 equatorial | 0.00
- 2: H13-N1-C2-O3 -177°; N1-C2-C4-C5 -121°; C6-C7-C8-O9 -116°; C7-C8-O10-H21 -180°; C2 on C4 equatorial; C8 on C7 equatorial | 0.80
- 3: H13-N1-C2-O3 -180°; N1-C2-C4-C5 63°; C6-C7-C8-O9 -132°; C7-C8-O10-H21 178°; C2 on C4 equatorial; C8 on C7 equatorial | 2.38
- 4: H13-N1-C2-O3 -2°; N1-C2-C4-C5 -112°; C6-C7-C8-O9 20°; C7-C8-O10-H21 3°; C2 on C4 equatorial; C8 on C7 equatorial | 4.86

## CC(C)(C)C(O)(O)CC(=O)O

- 1: C1-C2-C5-O6 -59°; C2-C5-O6-H21 76°; C2-C5-O7-H22 169°; C2-C5-C8-C9 -179°; C5-C8-C9-O10 42°; hydrogen bond O7-H···O10 1.90 Å | 0.00
- 2: C1-C2-C5-O6 60°; C2-C5-O6-H21 -177°; C2-C5-O7-H22 176°; C2-C5-C8-C9 180°; C5-C8-C9-O10 1°; hydrogen bond O6-H···O10 2.14 Å; hydrogen bond O7-H···O10 2.16 Å | 1.21
- 3: C1-C2-C5-O6 63°; C2-C5-O6-H21 -67°; C2-C5-O7-H22 -173°; C2-C5-C8-C9 -169°; C5-C8-C9-O10 125° | 2.27
- 4: C1-C2-C5-O6 -172°; C2-C5-O6-H21 -96°; C2-C5-O7-H22 -147°; C2-C5-C8-C9 77°; C5-C8-C9-O10 42°; hydrogen bond O6-H···O10 1.88 Å | 2.91
- 5: C1-C2-C5-O6 -58°; C2-C5-O6-H21 165°; C2-C5-O7-H22 78°; C2-C5-C8-C9 -180°; C5-C8-C9-O10 52°; hydrogen bond O6-H···O10 1.88 Å | 4.64